Vibrations (calculated, isolated molecules, harmonic)

C#CCC/C(O)=C/OC(F)(F)F, C7H7F3O2

Harmonic vibrations (cm^-1): 19, 38, 53, 62, 116, 175, 210, 254, 318, 342, 349, 447, 458, 490, 525, 564, 626, 646, 647, 657, 676, 696, 746, 842, 866, 918, 969, 1011, 1046, 1129, 1186, 1213, 1223, 1252, 1259, 1297, 1346, 1360, 1381, 1431, 1481, 1487, 1763, 2178, 3056, 3063, 3104, 3120, 3259, 3463, 3787
Zero-point energy: 351 kJ/mol
Entropy at 298.15 K (vibrations below 60 cm^-1 counted as 60): 461.4 J/(mol K)
Rotational constants (GHz): 1.570, 0.532, 0.460

Fc1cc2ccc(Cc3ccccc3)cc2o1, C15H11FO

Harmonic vibrations (cm^-1): 3, 13, 40, 113, 178, 197, 240, 290, 316, 361, 374, 409, 431, 446, 498, 533, 569, 590, 629, 642, 659, 687, 711, 749, 752, 778, 801, 818, 843, 852, 859, 886, 922, 937, 961, 969, 987, 1005, 1006, 1019, 1050, 1099, 1134, 1150, 1169, 1172, 1189, 1199, 1227, 1229, 1281, 1304, 1333, 1346, 1366, 1372, 1385, 1468, 1483, 1491, 1526, 1533, 1630, 1635, 1654, 1677, 1687, 3041, 3086, 3168, 3170, 3176, 3185, 3195, 3197, 3200, 3207, 3287
Zero-point energy: 573 kJ/mol
Entropy at 298.15 K (vibrations below 60 cm^-1 counted as 60): 473.2 J/(mol K)
Rotational constants (GHz): 1.015, 0.234, 0.213

CC[C@@H](CC1CC1)C(=O)NCCc1ccccc1, C16H23NO

Harmonic vibrations (cm^-1): 19, 28, 30, 50, 62, 74, 85, 96, 112, 129, 184, 218, 243, 260, 276, 317, 319, 347, 360, 405, 411, 414, 479, 502, 518, 612, 629, 649, 712, 750, 760, 765, 786, 810, 822, 839, 841, 860, 875, 918, 922, 928, 968, 988, 1005, 1010, 1019, 1040, 1047, 1050, 1052, 1056, 1070, 1079, 1088, 1112, 1118, 1131, 1138, 1172, 1188, 1198, 1205, 1214, 1227, 1233, 1244, 1266, 1293, 1306, 1317, 1331, 1344, 1350, 1365, 1377, 1402, 1415, 1421, 1428, 1474, 1477, 1483, 1488, 1493, 1498, 1507, 1511, 1520, 1533, 1553, 1633, 1654, 1733, 3006, 3026, 3033, 3040, 3043, 3062, 3074, 3084, 3100, 3108, 3118, 3124, 3139, 3141, 3146, 3165, 3171, 3185, 3195, 3207, 3228, 3240, 3660
Zero-point energy: 948 kJ/mol
Entropy at 298.15 K (vibrations below 60 cm^-1 counted as 60): 590.0 J/(mol K)
Rotational constants (GHz): 0.711, 0.188, 0.164

C=CCCC(=O)C(=O)O, C6H8O3

Harmonic vibrations (cm^-1): 49, 70, 107, 116, 168, 245, 281, 387, 402, 519, 559, 565, 678, 695, 725, 813, 836, 938, 943, 1012, 1024, 1042, 1079, 1146, 1184, 1230, 1313, 1327, 1336, 1405, 1439, 1448, 1468, 1487, 1696, 1766, 1843, 3037, 3046, 3064, 3084, 3151, 3161, 3243, 3663
Zero-point energy: 352 kJ/mol
Entropy at 298.15 K (vibrations below 60 cm^-1 counted as 60): 404.0 J/(mol K)
Rotational constants (GHz): 3.763, 0.801, 0.665